Computed esterification with methanol with CO by substituent (isolated molecules, 298.15 K, ±2 kJ/mol):

substituent	molecule	product	reaction enthalpy (kJ/mol)
nitro	O=C(O)C(=O)C[N+](=O)[O-]	COC(=O)C(=O)C[N+](=O)[O-] + O	-20
4-nitrophenyl	O=C(O)C(=O)Cc1ccc([N+](=O)[O-])cc1	COC(=O)C(=O)Cc1ccc([N+](=O)[O-])cc1 + O	-15
acetoxy	CC(=O)OCC(=O)C(=O)O	COC(=O)C(=O)COC(C)=O + O	-15
4-(trifluoromethyl)phenyl	O=C(O)C(=O)Cc1ccc(C(F)(F)F)cc1	COC(=O)C(=O)Cc1ccc(C(F)(F)F)cc1 + O	-15
fluoromethyl	O=C(O)C(=O)CCF	COC(=O)C(=O)CCF + O	-14
4-fluorophenyl	O=C(O)C(=O)Cc1ccc(F)cc1	COC(=O)C(=O)Cc1ccc(F)cc1 + O	-14
propynyl	CC#CCC(=O)C(=O)O	CC#CCC(=O)C(=O)OC + O	-12
dimethylphosphino	CP(C)CC(=O)C(=O)O	COC(=O)C(=O)CP(C)C + O	-11